# Geometry of N#C[C@]12CC[C@@H](NC(=O)Nc3nnsn3)C[C@H](F)[C@H]1[C@H](F)N2, C11H13F2N7OS, calculated (isolated molecules, Å, at the energy minimum)

35
C11H13F2N7OS
H -0.928 1.792 -1.811
C -1.816 0.604 -0.240
N 1.397 2.724 -0.365
H 0.079 2.413 2.257
C 0.707 0.466 1.637
N -0.729 -1.603 -0.099
N -0.614 -3.318 -1.679
H -2.413 1.314 0.339
H 1.567 3.567 -0.896
C 0.574 1.949 1.407
N -1.619 4.422 0.185
H -0.402 -1.151 2.436
F 1.910 3.935 1.592
N 2.525 -4.461 -2.530
H 2.824 2.219 1.163
C 0.013 2.368 0.008
H -2.370 -1.032 0.997
C -0.623 1.309 -0.882
C -1.396 -2.402 -0.956
N 1.239 -4.420 -2.589
F 1.499 0.313 2.775
H 0.273 -1.697 -0.038
S 3.073 -3.358 -1.430
C -0.893 3.523 0.123
H -1.221 0.401 2.553
O -2.598 -2.385 -1.133
C 1.855 2.684 0.998
C -1.438 -0.580 0.656
H 0.152 0.588 -1.148
C 0.738 -3.472 -1.719
H -2.469 0.213 -1.019
H 1.261 -0.003 0.819
C -0.619 -0.229 1.895
H -1.147 -3.899 -2.305
N 1.609 -2.793 -1.001

Rotational constants (GHz): 0.422, 0.152, 0.132